## Computed enthalpies of isomers of C6H11NO (isolated molecules, 298.15 K, from a machine-learned potential, ±0.8 kJ/mol)

isomer          ΔH relative to the lowest isomer listed (kJ/mol)
C=C(N)CO/C=C/C  0.0
C=C(N)CO/C=C\C  0.4